Calculated positions (Å) and forces (meV/Å, ±9), a distorted molecule. Atoms in the order of the SMILES, hydrogens last

OCCCCCCF

Energy above the relaxed shape: 4922 meV

21
positions, forces
O 0.915 2.805 -1.998 1037 1774 5832
C -0.393 2.600 -1.336 -394 6517 -1952
C -0.551 1.789 -0.183 2467 -3880 -1859
C 0.026 0.409 -0.798 -5388 -826 8175
C -0.201 -0.640 0.645 2953 3215 289
C 0.444 -1.935 0.461 -8210 -3669 -1437
C 0.166 -2.993 1.611 937 4802 -2217
F 0.912 -2.622 2.668 604 215 1706
H 1.437 3.309 -1.092 -1752 -2157 -4329
H -1.055 2.373 -2.101 -900 -1388 -1628
H -0.861 3.651 -1.128 1182 -981 -35
H 0.043 2.146 0.663 -716 -357 252
H -1.589 1.537 -0.159 -694 487 1280
H 0.991 0.359 -0.947 4565 -279 -1603
H -0.720 -0.198 -1.198 -711 -169 -2445
H 0.420 -0.225 1.458 -313 768 -153
H -1.194 -0.585 1.045 -804 -342 -410
H 1.308 -1.848 0.015 5112 144 -1280
H -0.209 -2.352 -0.536 1470 173 2310
H -0.859 -2.931 1.828 -1293 -302 468
H 0.509 -3.864 1.265 851 -3746 -966